Computed heats of reaction (gas phase, 298.15 K, machine-learned potential, ±0.6 kcal/mol)

| reaction | reaction enthalpy (kcal/mol) | ΔG (kcal/mol) |
| --- | --- | --- |
| C=CCC(O)(CC#CC)OC + O ⇌ CC#CCC(O)(CC(C)O)OC | -15.4 | -3.5 |
| C=CCC(O)(CC#CC)OC ⇌ C=CC=C(CC#CC)OC + O | 14.6 | 2.9 |
| C=CCC(O)(COc1ccccc1)OC + ClCl ⇌ C=CCC(O)(COc1ccc(Cl)cc1)OC + Cl | -26.8 | -26.0 |
| C=CCC(O)(COc1ccccc1)OC + O ⇌ COC(O)(COc1ccccc1)CC(C)O | -14.9 | -3.0 |
| C=CCC(O)(OC)N(C)C ⇌ C=CC=C(OC)N(C)C + O | 12.5 | 0.6 |
| C=CCC(O)(OC)N(C)C + Br ⇌ COC(O)(CCCBr)N(C)C | -16.0 | -4.5 |
| C=CCC(O)(OC)OC + C ⇌ C=CC + COC(C)(O)OC | 2.5 | 0.3 |
| C=CCC(O)(OC)OC + ClCl ⇌ C=CC(Cl)C(O)(OC)OC + Cl | -27.8 | -27.3 |
| C=CCC(O)(OC)c1ccc([N+](=O)[O-])cc1 + Br ⇌ COC(O)(CCCBr)c1ccc([N+](=O)[O-])cc1 | -16.2 | -4.7 |
| C=CCC(O)(OC)c1ccc([N+](=O)[O-])cc1 ⇌ C=CC=C(OC)c1ccc([N+](=O)[O-])cc1 + O | 12.1 | 0.7 |
| CC#CC(O)(CCl)OC ⇌ CC#CC(=CCl)OC + O | 14.5 | 2.4 |
| CC#CC(O)(CCl)OC + ClCl ⇌ COC(O)(C#CCCl)CCl + Cl | -23.3 | -22.3 |
| CC#CC(O)(CN(C)C)OC + ClCl ⇌ CC#CC(O)(CN(C)C)OCCl + Cl | -29.1 | -28.5 |
| CC#CC(O)(CN(C)C)OC ⇌ CC#CC(=CN(C)C)OC + O | 14.4 | 1.8 |
| CC#CCC(N)(O)OC + C ⇌ CC#CCC + COC(N)O | 6.9 | 4.1 |
| CC#CCC(N)(O)OC ⇌ CC#CC=C(N)OC + O | 9.8 | -1.7 |